**Conformers of FC/C=C/C1CC1, computed (isolated molecules, atoms numbered as in the SMILES, hydrogens last, ±0.004 eV)**

conformer	shape	ΔE (eV)
1	F1-C2-C3-C4 121°; C3-C4-C5-C6 -86°	0.000
2	F1-C2-C3-C4 0°; C3-C4-C5-C6 -34°	0.047